Calculated enthalpies of homolysis (gas phase, 298.15 K, some bonds left out, machine-learned potential, ±2 kJ/mol)

**O=NC(CF)CC(F)(F)F**

bond	radicals formed	enthalpy of homolysis (kJ/mol)
C-F	O=NC(CF)C[C](F)F + [F] (fluorine atom)	530.9
C-H	O=N[C](CF)CC(F)(F)F + [H] (hydrogen atom)	287.8
C-C	O=N[CH]CF + [CH2]C(F)(F)F	258.6
C-C	O=N[CH]CC(F)(F)F + [CH2]F	252.6
C-N	[N]=O + FC[CH]CC(F)(F)F	157.2

**O=NC(CF)Cc1ccc(Cl)cc1**

bond	radicals formed	enthalpy of homolysis (kJ/mol)
C-H	O=NC(CF)Cc1c[c]c(Cl)cc1 + [H] (hydrogen atom)	475.3
C-H	O=NC(CF)Cc1[c]cc(Cl)cc1 + [H] (hydrogen atom)	467.9
C-H	O=NC([CH]F)Cc1ccc(Cl)cc1 + [H] (hydrogen atom)	407.6
C-Cl	O=NC(CF)Cc1cc[c]cc1 + [Cl] (chlorine atom)	402.6
C-H	O=NC([CH]c1ccc(Cl)cc1)CF + [H] (hydrogen atom)	368.1
C-H	O=N[C](CF)Cc1ccc(Cl)cc1 + [H] (hydrogen atom)	288.1
C-C	O=N[CH]Cc1ccc(Cl)cc1 + [CH2]F	252.9
C-C	O=N[CH]CF + [CH2]c1ccc(Cl)cc1	201.9
C-N	[N]=O + FC[CH]Cc1ccc(Cl)cc1	162.4

**O=NC(CO)CCC(=O)O**

bond	radicals formed	enthalpy of homolysis (kJ/mol)
O-H	[O]C(=O)CCC(CO)N=O + [H] (hydrogen atom)	461.7
C-O	O=[C]CCC(CO)N=O + [OH] (hydroxyl radical)	459.6
O-H	[O]CC(CCC(=O)O)N=O + [H] (hydrogen atom)	447.1
C-H	O=NC([CH]CC(=O)O)CO + [H] (hydrogen atom)	407.9
C-H	O=NC([CH]O)CCC(=O)O + [H] (hydrogen atom)	396.1
C-H	O=NC(CO)C[CH]C(=O)O + [H] (hydrogen atom)	394.7
C-O	[CH2]C(CCC(=O)O)N=O + [OH] (hydroxyl radical)	393.1
C-C	[CH2]CC(CO)N=O + O=[C]O	390.5
C-C	[CH2]C(CO)N=O + [CH2]C(=O)O	353.7
C-H	O=N[C](CO)CCC(=O)O + [H] (hydrogen atom)	282.4
C-C	O=N[CH]CO + [CH2]CC(=O)O	253.7
C-C	O=N[CH]CCC(=O)O + [CH2]O	241.9
C-N	[N]=O + O=C(O)CC[CH]CO	165.7